Bond lengths and angles, calculated (isolated molecules, atoms numbered as in the SMILES, hydrogens last):

**BrC1C=C1**

bond,length (Å)
Br1-C2,1.960
C2-C3,1.469
C3=C4,1.302
C4-C2,1.469

angle,value (degrees)
Br1-C2-C3,119.6
Br1-C2-C4,119.6
C3-C2-C4,52.6
C2-C3-C4,63.7
C3-C4-C2,63.7

**CP(C)c1cnncc1Oc1[nH]nc2c1OCC2**

bond,length (Å)
C1-P2,1.839
P2-C3,1.834
P2-C4,1.829
C4:C5,1.397
C5:N6,1.333
N6:N7,1.327
N7:C8,1.332
C8:C9,1.391
C9-O10,1.372
O10-C11,1.359
C11:N12,1.368
N12:N13,1.354
N13:C14,1.323
C14:C15,1.392
C15-O16,1.356
O16-C17,1.462
C17-C18,1.552
C9:C4,1.386
C15:C11,1.367
C18-C14,1.495

angle,value (degrees)
C1-P2-C3,99.0
C1-P2-C4,99.3
C3-P2-C4,100.5
P2-C4-C5,125.1
P2-C4-C9,120.7
C5-C4-C9,114.1
C4-C5-N6,125.3
C5-N6-N7,119.1
N6-N7-C8,119.8
N7-C8-C9,122.6
C8-C9-O10,124.1
C8-C9-C4,119.2
O10-C9-C4,116.7
C9-O10-C11,118.6

**CC(=O)Oc1ccc2ccc(Cl)nc2c1**

bond,length (Å)
C1-C2,1.497
C2=O3,1.198
C2-O4,1.366
O4-C5,1.389
C5:C6,1.409
C6:C7,1.369
C7:C8,1.415
C8:C9,1.415
C9:C10,1.366
C10:C11,1.416
C11-Cl12,1.734
C11:N13,1.297
N13:C14,1.366
C14:C15,1.412
C15:C5,1.366
C14:C8,1.415

angle,value (degrees)
C1-C2-O3,126.5
C1-C2-O4,110.0
O3-C2-O4,123.5
C2-O4-C5,117.2
O4-C5-C6,119.9
O4-C5-C15,117.8
C6-C5-C15,122.2
C5-C6-C7,119.2
C6-C7-C8,120.6
C7-C8-C9,123.1
C7-C8-C14,119.3
C9-C8-C14,117.6
C8-C9-C10,119.6
C9-C10-C11,117.4

**N#Cc1ccc(/C=C/[C@H]2CCCN[C@@H](Cl)O2)cc1**

bond,length (Å)
N1#C2,1.158
C2-C3,1.433
C3:C4,1.398
C4:C5,1.384
C5:C6,1.400
C6-C7,1.467
C7=C8,1.336
C8-C9,1.497
C9-C10,1.538
C10-C11,1.528
C11-C12,1.531
C12-N13,1.461
N13-C14,1.420
C14-Cl15,1.784
C14-O16,1.403
C6:C17,1.398
C17:C18,1.386
C18:C3,1.395
O16-C9,1.422

angle,value (degrees)
N1-C2-C3,179.8
C2-C3-C4,119.9
C2-C3-C18,120.1
C4-C3-C18,119.9
C3-C4-C5,119.9
C4-C5-C6,121.0
C5-C6-C7,122.9
C5-C6-C17,118.3
C7-C6-C17,118.7
C6-C7-C8,125.4
C7-C8-C9,124.9
C8-C9-C10,110.6
C8-C9-O16,107.3
C10-C9-O16,112.9